Conformers (calculated, gas phase, atoms numbered as in the SMILES, hydrogens last, ±0.1 kcal/mol)

O=C1NC(=O)[C@H](C(F)(F)F)[C@H]1[C@H]1CO1

| conformer | shape | relative energy (kcal/mol) |
| --- | --- | --- |
| 1 | C4-C6-C7-F8 65°; C6-C11-C12-C13 -37° | 0.00 |
| 2 | C4-C6-C7-F8 64°; C6-C11-C12-C13 -147° | 2.12 |
| 3 | C4-C6-C7-F8 -177°; C6-C11-C12-C13 101° | 4.18 |

O=C1NC(=O)[C@H](C(F)(F)F)[C@H]1[C@@H]1CO1

| conformer | shape | relative energy (kcal/mol) |
| --- | --- | --- |
| 1 | C4-C6-C7-F8 65°; C6-C11-C12-C13 137° | 0.00 |
| 2 | C4-C6-C7-F8 64°; C6-C11-C12-C13 34° | 0.92 |
| 3 | C4-C6-C7-F8 -175°; C6-C11-C12-C13 -89° | 2.70 |

O=C1NC(=O)[C@H](C(F)(F)F)[C@@H]1[C@@H]1CO1

| conformer | shape | relative energy (kcal/mol) |
| --- | --- | --- |
| 1 | C4-C6-C7-F8 59°; C6-C11-C12-C13 151° | 0.00 |
| 2 | C4-C6-C7-F8 -55°; C6-C11-C12-C13 -96° | 2.69 |
| 3 | C4-C6-C7-F8 -65°; C6-C11-C12-C13 -111° | 2.85 |
| 4 | C4-C6-C7-F8 -172°; C6-C11-C12-C13 36° | 4.82 |

O=C1NC(=O)[C@H](C(F)(F)F)[C@H]1CF

| conformer | shape | relative energy (kcal/mol) |
| --- | --- | --- |
| 1 | C4-C6-C7-F8 -174°; C6-C11-C12-F13 52° | 0.00 |
| 2 | C4-C6-C7-F8 -57°; C6-C11-C12-F13 -63° | 1.74 |
| 3 | C4-C6-C7-F8 -174°; C6-C11-C12-F13 -169° | 4.06 |